Computed positions (Å), relaxed molecules. Atoms in the order of the SMILES, hydrogens last

CP(C)(=O)CCS(C)(=O)=O

Positions:
C1 0.63 0.79 2.77
P2 0.18 -0.05 1.24
C3 -1.37 -0.88 1.62
O4 1.25 -0.95 0.73
C5 -0.20 1.30 0.07
C6 0.43 1.08 -1.30
S7 -0.39 -0.20 -2.28
C8 0.76 -1.54 -2.32
O9 -0.53 0.31 -3.61
O10 -1.55 -0.63 -1.55
H11 -0.15 1.48 3.08
H12 1.56 1.34 2.62
H13 0.79 0.05 3.55
H14 -1.18 -1.64 2.37
H15 -1.75 -1.33 0.71
H16 -2.10 -0.17 2.00
H17 -1.28 1.42 -0.02
H18 0.21 2.22 0.48
H19 1.48 0.80 -1.23
H20 0.34 1.97 -1.92
H21 1.01 -1.81 -1.30
H22 1.63 -1.23 -2.88
H23 0.24 -2.34 -2.84

CC(C)(C)CC(=O)CN[N+](=O)[O-]

Positions:
C1 -1.93 0.12 2.19
C2 -0.86 0.55 1.20
C3 -1.53 1.01 -0.10
C4 -0.05 1.70 1.80
C5 0.05 -0.67 0.94
C6 1.08 -0.44 -0.13
O7 2.09 0.21 0.06
C8 0.82 -1.07 -1.48
N9 1.75 -0.54 -2.43
N10 2.10 -1.36 -3.48
O11 1.32 -2.24 -3.78
O12 3.15 -1.10 -4.04
H13 -1.48 -0.24 3.12
H14 -2.55 -0.69 1.78
H15 -2.59 0.95 2.43
H16 -2.10 0.20 -0.56
H17 -0.79 1.37 -0.82
H18 -2.22 1.83 0.11
H19 0.41 1.40 2.74
H20 0.74 2.03 1.13
H21 -0.71 2.55 1.99
H22 -0.57 -1.53 0.66
H23 0.58 -0.92 1.86
H24 -0.21 -0.88 -1.78
H25 0.92 -2.16 -1.37
H26 2.58 -0.10 -2.03

N#CCSCN

Positions:
N1 -1.63 2.02 -1.39
C2 -1.27 1.61 -0.37
C3 -0.78 1.04 0.89
S4 -0.95 -0.76 0.92
C5 0.19 -1.15 -0.42
N6 1.53 -0.67 -0.12
H7 0.27 1.30 1.01
H8 -1.36 1.43 1.72
H9 0.10 -2.23 -0.54
H10 -0.16 -0.67 -1.33
H11 2.11 -0.70 -0.95
H12 1.96 -1.23 0.59

COS(=O)(=O)OCS

Positions:
C1 1.94 -0.82 0.65
O2 0.95 0.07 1.21
S3 -0.54 -0.44 1.14
O4 -0.59 -1.82 1.40
O5 -1.29 0.52 1.87
O6 -0.85 -0.29 -0.40
C7 -1.01 1.06 -0.88
S8 -0.90 1.09 -2.65
H9 2.88 -0.30 0.77
H10 1.94 -1.76 1.19
H11 1.73 -0.98 -0.41
H12 -0.20 1.68 -0.50
H13 -1.97 1.44 -0.52
H14 -2.11 0.55 -2.88

CP(C)c1cc(Oc2ccccc2)n[nH]1

Positions:
C1 -2.10 -2.64 -1.28
P2 -0.68 -2.54 -2.45
C3 -1.31 -1.22 -3.57
C4 0.47 -1.57 -1.45
C5 0.39 -0.36 -0.77
C6 1.67 -0.19 -0.20
O7 2.15 0.86 0.49
C8 1.33 1.45 1.42
C9 1.48 2.82 1.60
C10 0.72 3.48 2.56
C11 -0.20 2.77 3.34
C12 -0.33 1.40 3.15
C13 0.43 0.73 2.20
N14 2.49 -1.19 -0.49
N15 1.74 -2.00 -1.25
H16 -2.95 -3.08 -1.80
H17 -2.38 -1.66 -0.90
H18 -1.83 -3.28 -0.45
H19 -2.13 -1.62 -4.16
H20 -0.51 -0.92 -4.25
H21 -1.66 -0.35 -3.01
H22 -0.46 0.29 -0.68
H23 2.19 3.35 0.99
H24 0.83 4.54 2.70
H25 -0.79 3.28 4.08
H26 -1.04 0.84 3.75
H27 0.33 -0.34 2.06
H28 2.15 -2.85 -1.62

C#C[C@H]1CC[C@@H](C(=O)OC)CC1

Positions:
C1 -1.39 -2.28 -2.63
C2 -1.28 -2.23 -1.43
C3 -1.14 -2.13 0.03
C4 0.34 -1.98 0.43
C5 0.90 -0.63 -0.01
C6 0.07 0.51 0.57
C7 0.65 1.84 0.15
O8 0.16 2.60 -0.65
O9 1.82 2.08 0.76
C10 2.45 3.30 0.38
C11 -1.39 0.38 0.15
C12 -1.96 -0.96 0.59
H13 -1.49 -2.34 -3.68
H14 -1.52 -3.06 0.46
H15 0.41 -2.07 1.51
H16 0.92 -2.79 -0.01
H17 1.94 -0.54 0.31
H18 0.89 -0.57 -1.10
H19 0.15 0.47 1.66
H20 2.65 3.31 -0.69
H21 3.38 3.34 0.95
H22 1.81 4.15 0.63
H23 -1.98 1.20 0.58
H24 -1.46 0.48 -0.93
H25 -3.00 -1.05 0.28
H26 -1.94 -1.03 1.68

C6 [C@@H]: H19, C7, C11 clockwise seen from C5

O=S(=O)(O)CF

Positions:
O1 1.81 -0.20 -0.70
S2 0.40 -0.28 -0.63
O3 -0.33 -1.39 -1.14
O4 -0.18 1.03 -1.28
C5 -0.03 -0.04 1.08
F6 -1.38 0.07 1.21
H7 -1.07 0.85 -1.60
H8 0.33 -0.91 1.63
H9 0.46 0.87 1.42

COCO[SiH3]

Positions:
C1 1.20 1.00 0.99
O2 0.87 0.82 -0.38
C3 -0.50 0.89 -0.61
O4 -1.20 -0.20 -0.07
Si5 -0.77 -1.74 -0.44
H6 0.81 0.19 1.61
H7 0.81 1.95 1.36
H8 2.29 1.01 1.05
H9 -0.92 1.79 -0.16
H10 -0.61 0.92 -1.70
H11 0.41 -2.19 0.33
H12 -1.92 -2.58 -0.09
H13 -0.47 -1.85 -1.89